Tautomers (computed, isolated molecules, 298.15 K, ±0.4 kcal/mol):

tautomer A: tautomer B, ΔH (A to B) (kcal/mol), ΔG (A to B) (kcal/mol)
- CN(C)C(O)=CS(C)(=O)=O: CN(C)C(=O)CS(C)(=O)=O, -12.4, -13.1
- CN(C)C(=O)C=[N+]([O-])O: CN(C)C(=O)C[N+](=O)[O-], -10.2, -10.4
- CN(C)C(O)=C=[N+]([O-])O: CN(C)C(=O)C[N+](=O)[O-], -57.3, -57.3
- CN(C)C(O)=C[N+](=O)[O-]: CN(C)C(=O)C[N+](=O)[O-], -5.4, -5.9